**Electron affinities of radicals (computed, isolated molecules, 298.15 K, ±2 kJ/mol)**

radical                    anion                     electron affinity (kJ/mol)
FC(F)CCC#CC1=NN=C(Br)[N]1  FC(F)CCC#Cc1nnc(Br)[n-]1  370